Conformers (computed, gas phase, atoms numbered as in the SMILES, hydrogens last, ±0.4 kJ/mol)

CO[C@@H]1CC[C@@H](O[C@@H](/C(=N\O)N(C)C)[C@@H]2CCOC2)O1:

conformer,shape,energy above the lowest (kJ/mol)
1,C1-O2-C3-C4 179°; C5-C6-O7-C8 177°; C6-O7-C8-C9 59°; O7-C8-C9-N10 53°; C9-N10-O11-H31 177°,0.00
2,C1-O2-C3-C4 -86°; C5-C6-O7-C8 -180°; C6-O7-C8-C9 73°; O7-C8-C9-N10 -146°; C9-N10-O11-H31 173°,7.20
3,C1-O2-C3-C4 -176°; C5-C6-O7-C8 55°; C6-O7-C8-C9 61°; O7-C8-C9-N10 -119°; C9-N10-O11-H31 -176°,8.29
4,C1-O2-C3-C4 -176°; C5-C6-O7-C8 -168°; C6-O7-C8-C9 81°; O7-C8-C9-N10 -160°; C9-N10-O11-H31 176°,11.34
5,C1-O2-C3-C4 179°; C5-C6-O7-C8 177°; C6-O7-C8-C9 56°; O7-C8-C9-N10 41°; C9-N10-O11-H31 177°,12.76

C1CC[C@@]23C[C@@H]2OCC[C@@H]3C1:

conformer,shape,energy above the lowest (kJ/mol)
1,differs in other angles,0.00
2,differs in other angles,15.81
3,differs in other angles,21.69

CP(C)C/C(O)=C/C1CC1:

conformer,shape,energy above the lowest (kJ/mol)
1,C1-P2-C4-C5 60°; P2-C4-C5-O6 86°; C4-C5-O6-H19 -176°; C5-C7-C8-C9 -125°,0.00
2,C1-P2-C4-C5 -45°; P2-C4-C5-O6 83°; C4-C5-O6-H19 178°; C5-C7-C8-C9 56°,0.84
3,C1-P2-C4-C5 -82°; P2-C4-C5-O6 71°; C4-C5-O6-H19 -177°; C5-C7-C8-C9 -124°,1.82
4,C1-P2-C4-C5 -175°; P2-C4-C5-O6 -74°; C4-C5-O6-H19 175°; C5-C7-C8-C9 57°,1.96
5,C1-P2-C4-C5 177°; P2-C4-C5-O6 58°; C4-C5-O6-H19 -22°; C5-C7-C8-C9 -148°,2.26

C=CN[C@@H](C=C)N(C)C:

conformer,shape,energy above the lowest (kJ/mol)
1,C1-C2-N3-C4 158°; C2-N3-C4-C5 153°; N3-C4-C5-C6 -14°; N3-C4-N7-C8 66°,0.00
2,C1-C2-N3-C4 -15°; C2-N3-C4-C5 74°; N3-C4-C5-C6 -144°; N3-C4-N7-C8 -74°,1.16
3,C1-C2-N3-C4 -150°; C2-N3-C4-C5 170°; N3-C4-C5-C6 -131°; N3-C4-N7-C8 166°,1.39
4,C1-C2-N3-C4 152°; C2-N3-C4-C5 160°; N3-C4-C5-C6 147°; N3-C4-N7-C8 77°,3.31
5,C1-C2-N3-C4 149°; C2-N3-C4-C5 -62°; N3-C4-C5-C6 -112°; N3-C4-N7-C8 -178°,3.97

C#CCc1ccc(N(C)C)s1:

conformer,shape,energy above the lowest (kJ/mol)
1,C2-C3-C4-C5 0°; C6-C7-N8-C9 146°,0.00
2,C2-C3-C4-C5 125°; C6-C7-N8-C9 -147°,1.43
3,C2-C3-C4-C5 124°; C6-C7-N8-C9 149°,1.51

N#C/C=C/[C@@H]1C[C@@H]1Oc1ccccc1:

conformer,shape,energy above the lowest (kJ/mol)
1,C3-C4-C5-C6 -143°; C6-C7-O8-C9 -151°; C7-O8-C9-C10 -180°,0.00
2,C3-C4-C5-C6 22°; C6-C7-O8-C9 -152°; C7-O8-C9-C10 3°,4.88
3,C3-C4-C5-C6 -20°; C6-C7-O8-C9 81°; C7-O8-C9-C10 180°,10.93
4,C3-C4-C5-C6 16°; C6-C7-O8-C9 78°; C7-O8-C9-C10 1°,11.16
5,C3-C4-C5-C6 -74°; C6-C7-O8-C9 81°; C7-O8-C9-C10 0°,15.68